Conformers (calculated, isolated molecules, atoms numbered as in the SMILES, hydrogens last, from a machine-learned potential, ±0.1 kcal/mol)

CC(=O)Nc1cocc1C(C)C

| conformer | shape | energy above the lowest (kcal/mol) |
| --- | --- | --- |
| 1 | C1-C2-N4-C5 -178°; C2-N4-C5-C6 -1°; C8-C9-C10-C11 107° | 0.00 |
| 2 | C1-C2-N4-C5 -177°; C2-N4-C5-C6 -1°; C8-C9-C10-C11 116° | 0.97 |
| 3 | C1-C2-N4-C5 -179°; C2-N4-C5-C6 119°; C8-C9-C10-C11 -74° | 2.89 |
| 4 | C1-C2-N4-C5 2°; C2-N4-C5-C6 -9°; C8-C9-C10-C11 -105° | 3.35 |
| 5 | C1-C2-N4-C5 0°; C2-N4-C5-C6 0°; C8-C9-C10-C11 -117° | 4.55 |

CC(=O)Nc1cocc1C(F)(F)F

| conformer | shape | energy above the lowest (kcal/mol) |
| --- | --- | --- |
| 1 | C1-C2-N4-C5 178°; C2-N4-C5-C6 1°; C8-C9-C10-F11 -179° | 0.00 |
| 2 | C1-C2-N4-C5 7°; C2-N4-C5-C6 -92°; C8-C9-C10-F11 120° | 3.36 |
| 3 | C1-C2-N4-C5 0°; C2-N4-C5-C6 1°; C8-C9-C10-F11 -180° | 5.45 |

CC(=O)Nc1cocc1C1CC1

| conformer | shape | energy above the lowest (kcal/mol) |
| --- | --- | --- |
| 1 | C1-C2-N4-C5 180°; C2-N4-C5-C6 1°; C8-C9-C10-C11 109° | 0.00 |
| 2 | C1-C2-N4-C5 177°; C2-N4-C5-C6 2°; C8-C9-C10-C11 144° | 2.55 |
| 3 | C1-C2-N4-C5 180°; C2-N4-C5-C6 -127°; C8-C9-C10-C11 -32° | 3.13 |
| 4 | C1-C2-N4-C5 0°; C2-N4-C5-C6 13°; C8-C9-C10-C11 105° | 3.29 |
| 5 | C1-C2-N4-C5 173°; C2-N4-C5-C6 109°; C8-C9-C10-C11 -100° | 3.76 |

CC(=O)Nc1cocc1C=O

| conformer | shape | energy above the lowest (kcal/mol) |
| --- | --- | --- |
| 1 | C1-C2-N4-C5 178°; C2-N4-C5-C6 0°; C8-C9-C10-O11 180°; hydrogen bond N4-H···O11 2.14 Å | 0.00 |
| 2 | C1-C2-N4-C5 1°; C2-N4-C5-C6 -1°; C8-C9-C10-O11 180°; hydrogen bond N4-H···O11 2.11 Å | 5.96 |
| 3 | C1-C2-N4-C5 177°; C2-N4-C5-C6 1°; C8-C9-C10-O11 1° | 6.84 |

CC(=O)Nc1cocc1F

| conformer | shape | energy above the lowest (kcal/mol) |
| --- | --- | --- |
| 1 | C1-C2-N4-C5 178°; C2-N4-C5-C6 1° | 0.00 |
| 2 | C1-C2-N4-C5 1°; C2-N4-C5-C6 -1° | 4.08 |

CC(=O)Nc1cocc1O

| conformer | shape | energy above the lowest (kcal/mol) |
| --- | --- | --- |
| 1 | C1-C2-N4-C5 179°; C2-N4-C5-C6 179°; C8-C9-O10-H17 -179°; hydrogen bond O10-H···O3 1.68 Å | 0.00 |
| 2 | C1-C2-N4-C5 -178°; C2-N4-C5-C6 -1°; C8-C9-O10-H17 0° | 2.13 |
| 3 | C1-C2-N4-C5 0°; C2-N4-C5-C6 0°; C8-C9-O10-H17 -1° | 6.03 |